# Bond dissociation enthalpies, computed (isolated molecules, 298.15 K, some bonds left out, ±3 kJ/mol)

## C[Si](C)(C)CC(=O)c1n[nH]c(NCSC2CCCCC2)n1

bond: radicals formed; bond dissociation enthalpy (kJ/mol)
- C-N: C[Si](C)(C)CC(=O)c1n[c][nH]n1 + [NH]CSC1CCCCC1; 464.6
- C-C: C[Si](C)(C)C[C]=O + [c]1n[nH]c(NCSC2CCCCC2)n1; 427.0
- C-H: [CH2][Si](C)(C)CC(=O)c1n[nH]c(NCSC2CCCCC2)n1 + [H]; 422.7
- C-H: C[Si](C)(C)CC(=O)c1n[nH]c(NCSC2[CH]CCCC2)n1 + [H]; 417.6
- C-H: C[Si](C)(C)CC(=O)c1n[nH]c(NCSC2CC[CH]CC2)n1 + [H]; 415.5
- C-H: C[Si](C)(C)CC(=O)c1n[nH]c(NCSC2C[CH]CCC2)n1 + [H]; 415.1
- C-H: C[Si](C)(C)[CH]C(=O)c1n[nH]c(NCSC2CCCCC2)n1 + [H]; 399.8
- C-Si: [CH3] + C[Si](C)CC(=O)c1n[nH]c(NCSC2CCCCC2)n1; 390.9
- C-H: C[Si](C)(C)CC(=O)c1n[nH]c(NCS[C]2CCCCC2)n1 + [H]; 386.9
- N-H: C[Si](C)(C)CC(=O)c1n[nH]c([N]CSC2CCCCC2)n1 + [H]; 381.6
- N-H: C[Si](C)(C)CC(=O)C1=N[N]C(NCSC2CCCCC2)=N1 + [H]; 372.9
- C-H: C[Si](C)(C)CC(=O)c1n[nH]c(N[CH]SC2CCCCC2)n1 + [H]; 369.3
- C-C: [CH2][Si](C)(C)C + O=[C]c1n[nH]c(NCSC2CCCCC2)n1; 369.2
- C-Si: C[Si](C)C + [CH2]C(=O)c1n[nH]c(NCSC2CCCCC2)n1; 369.0
- C-S: C[Si](C)(C)CC(=O)c1n[nH]c(NC[S])n1 + [CH]1CCCCC1; 315.7
- C-S: [CH2]Nc1nc(C(=O)C[Si](C)(C)C)n[nH]1 + [S]C1CCCCC1; 287.7
- C-N: C[Si](C)(C)CC(=O)c1n[nH]c([NH])n1 + [CH2]SC1CCCCC1; 284.4

## C[Si](C)(C)CC(C(=O)c1cnncn1)c1ccccc1

- C-H: C[Si](C)(C)CC(C(=O)c1cnncn1)c1[c]cccc1 + [H]; 473.1
- C-H: C[Si](C)(C)CC(C(=O)c1cnncn1)c1cc[c]cc1 + [H]; 473.0
- C-H: C[Si](C)(C)CC(C(=O)c1cnncn1)c1c[c]ccc1 + [H]; 471.5
- C-H: C[Si](C)(C)CC(C(=O)c1[c]nncn1)c1ccccc1 + [H]; 462.9
- C-H: C[Si](C)(C)CC(C(=O)c1cnn[c]n1)c1ccccc1 + [H]; 461.6
- C-H: [CH2][Si](C)(C)CC(C(=O)c1cnncn1)c1ccccc1 + [H]; 423.1
- C-H: C[Si](C)(C)[CH]C(C(=O)c1cnncn1)c1ccccc1 + [H]; 409.7
- C-Si: [CH3] + C[Si](C)CC(C(=O)c1cnncn1)c1ccccc1; 390.1
- C-Si: C[Si](C)C + [CH2]C(C(=O)c1cnncn1)c1ccccc1; 385.9
- C-C: C[Si](C)(C)CC([C]=O)c1ccccc1 + [c]1cnncn1; 380.3
- C-C: C[Si](C)(C)C[CH]C(=O)c1cnncn1 + [c]1ccccc1; 366.8
- C-H: C[Si](C)(C)C[C](C(=O)c1cnncn1)c1ccccc1 + [H]; 345.7
- C-C: C[Si](C)(C)C[CH]c1ccccc1 + O=[C]c1cnncn1; 314.0
- C-C: [CH2][Si](C)(C)C + O=C([CH]c1ccccc1)c1cnncn1; 293.6

## C[Si](C)(C)CN(O)c1cc(NOC(=O)O)[nH]n1

- C-H: C[Si](C)(C)CN(O)c1[c]c(NOC(=O)O)[nH]n1 + [H]; 511.5
- C-H: [CH2][Si](C)(C)CN(O)c1cc(NOC(=O)O)[nH]n1 + [H]; 424.4
- C-N: C[Si](C)(C)CN(O)c1c[c][nH]n1 + [NH]OC(=O)O; 393.1
- C-Si: [CH3] + C[Si](C)CN(O)c1cc(NOC(=O)O)[nH]n1; 386.4
- C-H: C[Si](C)(C)[CH]N(O)c1cc(NOC(=O)O)[nH]n1 + [H]; 367.5
- C-N: C[Si](C)(C)C[N]O + O=C(O)ONc1c[c]n[nH]1; 351.4
- C-Si: C[Si](C)C + [CH2]N(O)c1cc(NOC(=O)O)[nH]n1; 350.9
- N-H: C[Si](C)(C)CN(O)C1=N[N]C(NOC(=O)O)=C1 + [H]; 349.0
- N-H: C[Si](C)(C)CN(O)c1cc([N]OC(=O)O)[nH]n1 + [H]; 323.5
- O-H: C[Si](C)(C)CN([O])c1cc(NOC(=O)O)[nH]n1 + [H]; 283.9
- C-O: C[Si](C)(C)CN(O)c1cc(N[O])[nH]n1 + O=[C]O; 278.5
- C-N: [CH2][Si](C)(C)C + O=C(O)ONc1cc([N]O)n[nH]1; 244.3
- N-O: C[Si](C)(C)C[N]c1cc(NOC(=O)O)[nH]n1 + [OH]; 195.1
- N-O: C[Si](C)(C)CN(O)c1cc([NH])[nH]n1 + [O]C(=O)O; 151.7